Calculated conformers of N[C@H](O)[C@@]1(N)C[C@H]2SCN[C@@H](C(F)F)[C@H]2O1 (gas phase, atoms numbered as in the SMILES, hydrogens last, ±0.004 eV)

conformer: shape, ΔE (eV)
- 1: H17-N1-C2-O3 -174°; N1-C2-O3-H20 -71°; N1-C2-C4-N5 62°; C2-C4-N5-H21 178°; N10-C11-C12-F13 -65°; C6 on C7 equatorial; C12 on C11 equatorial; O16 on C15 axial; hydrogen bond O3-H···N5 2.27 Å, 0.000
- 2: H17-N1-C2-O3 -72°; N1-C2-O3-H20 -153°; N1-C2-C4-N5 -59°; C2-C4-N5-H21 -59°; N10-C11-C12-F13 179°; C6 on C7 equatorial; C12 on C11 equatorial; O16 on C15 axial, 0.106
- 3: H17-N1-C2-O3 91°; N1-C2-O3-H20 28°; N1-C2-C4-N5 174°; C2-C4-N5-H21 -178°; N10-C11-C12-F13 -63°; C6 on C7 equatorial; C12 on C11 equatorial; O16 on C15 axial, 0.129
- 4: H17-N1-C2-O3 -72°; N1-C2-O3-H20 -158°; N1-C2-C4-N5 -61°; C2-C4-N5-H21 59°; N10-C11-C12-F13 -175°; C6 on C7 equatorial; C12 on C11 equatorial; O16 on C15 axial; hydrogen bond O3-H···O16 2.27 Å, 0.138
- 5: H17-N1-C2-O3 83°; N1-C2-O3-H20 34°; N1-C2-C4-N5 58°; C2-C4-N5-H21 60°; N10-C11-C12-F13 -175°; C6 on C7 equatorial; C12 on C11 equatorial; O16 on C15 axial, 0.242